Conformers, calculated (isolated molecules, atoms numbered as in the SMILES, hydrogens last, ±0.1 kcal/mol)

OCCO/C=C\Cc1ccccc1

conformer	shape	relative energy (kcal/mol)
1	H14-O1-C2-C3 -65°; O1-C2-C3-O4 65°; C2-C3-O4-C5 81°; C3-O4-C5-C6 -153°; C5-C6-C7-C8 66°	0.00
2	H14-O1-C2-C3 -61°; O1-C2-C3-O4 66°; C2-C3-O4-C5 -164°; C3-O4-C5-C6 165°; C5-C6-C7-C8 -54°	0.43
3	H14-O1-C2-C3 50°; O1-C2-C3-O4 -60°; C2-C3-O4-C5 -77°; C3-O4-C5-C6 154°; C5-C6-C7-C8 -114°	1.11
4	H14-O1-C2-C3 -53°; O1-C2-C3-O4 62°; C2-C3-O4-C5 -169°; C3-O4-C5-C6 -170°; C5-C6-C7-C8 117°	1.18
5	H14-O1-C2-C3 55°; O1-C2-C3-O4 -62°; C2-C3-O4-C5 172°; C3-O4-C5-C6 167°; C5-C6-C7-C8 -118°	1.25

OCCO/C=C/Oc1ccccc1

conformer	shape	relative energy (kcal/mol)
1	H14-O1-C2-C3 55°; O1-C2-C3-O4 -63°; C2-C3-O4-C5 178°; C3-O4-C5-C6 3°; C5-C6-O7-C8 133°	0.00
2	H14-O1-C2-C3 -55°; O1-C2-C3-O4 62°; C2-C3-O4-C5 -169°; C3-O4-C5-C6 -142°; C5-C6-O7-C8 134°	1.37
3	H14-O1-C2-C3 56°; O1-C2-C3-O4 -63°; C2-C3-O4-C5 -179°; C3-O4-C5-C6 -155°; C5-C6-O7-C8 -138°	1.47
4	H14-O1-C2-C3 -48°; O1-C2-C3-O4 59°; C2-C3-O4-C5 74°; C3-O4-C5-C6 -148°; C5-C6-O7-C8 -138°	1.61
5	H14-O1-C2-C3 -53°; O1-C2-C3-O4 62°; C2-C3-O4-C5 -177°; C3-O4-C5-C6 -2°; C5-C6-O7-C8 5°	2.26

OCCO/C=C\Oc1ccccc1

conformer	shape	relative energy (kcal/mol)
1	H14-O1-C2-C3 60°; O1-C2-C3-O4 -56°; C2-C3-O4-C5 -70°; C3-O4-C5-C6 115°; C5-C6-O7-C8 154°	0.00
2	H14-O1-C2-C3 62°; O1-C2-C3-O4 -65°; C2-C3-O4-C5 -82°; C3-O4-C5-C6 161°; C5-C6-O7-C8 -62°	0.11
3	H14-O1-C2-C3 55°; O1-C2-C3-O4 -63°; C2-C3-O4-C5 -175°; C3-O4-C5-C6 -12°; C5-C6-O7-C8 137°	0.26
4	H14-O1-C2-C3 -55°; O1-C2-C3-O4 62°; C2-C3-O4-C5 83°; C3-O4-C5-C6 -126°; C5-C6-O7-C8 -43°	1.43

OCO/C=C/B(O)O

conformer	shape	relative energy (kcal/mol)
1	H9-O1-C2-O3 -64°; O1-C2-O3-C4 -72°; C2-O3-C4-C5 6°; C4-C5-B6-O7 180°; C5-B6-O7-H14 0°	0.00
2	H9-O1-C2-O3 64°; O1-C2-O3-C4 70°; C2-O3-C4-C5 -177°; C4-C5-B6-O7 1°; C5-B6-O7-H14 -179°	0.39
3	H9-O1-C2-O3 65°; O1-C2-O3-C4 -75°; C2-O3-C4-C5 -2°; C4-C5-B6-O7 180°; C5-B6-O7-H14 0°	0.80

OCO/C=C\Br

conformer	shape	relative energy (kcal/mol)
1	H7-O1-C2-O3 -64°; O1-C2-O3-C4 -67°; C2-O3-C4-C5 177°	0.00
2	H7-O1-C2-O3 87°; O1-C2-O3-C4 -74°; C2-O3-C4-C5 -2°	2.02
3	H7-O1-C2-O3 73°; O1-C2-O3-C4 -80°; C2-O3-C4-C5 164°	2.20
4	H7-O1-C2-O3 -64°; O1-C2-O3-C4 -168°; C2-O3-C4-C5 -162°	3.02

OCO/C=C/CF

conformer	shape	relative energy (kcal/mol)
1	H8-O1-C2-O3 -65°; O1-C2-O3-C4 -71°; C2-O3-C4-C5 8°; C4-C5-C6-F7 -114°	0.00
2	H8-O1-C2-O3 -65°; O1-C2-O3-C4 -69°; C2-O3-C4-C5 178°; C4-C5-C6-F7 -112°	0.38
3	H8-O1-C2-O3 68°; O1-C2-O3-C4 -73°; C2-O3-C4-C5 -6°; C4-C5-C6-F7 -113°	0.77
4	H8-O1-C2-O3 65°; O1-C2-O3-C4 180°; C2-O3-C4-C5 -3°; C4-C5-C6-F7 -112°	1.17
5	H8-O1-C2-O3 -64°; O1-C2-O3-C4 -72°; C2-O3-C4-C5 9°; C4-C5-C6-F7 1°	1.24